# Calculated geometry (gas phase, Å, at the energy minimum)

33
C10H11F3N6O2S
H -2.1242 -2.9434 3.5355
O -1.6596 1.2386 0.2429
C 1.0758 2.3980 0.4406
F -3.4889 1.8258 1.2177
N 0.5452 -1.1703 0.4503
C -0.2670 -1.3807 1.5633
F -3.5964 1.2342 -0.8541
N -0.9144 -2.5038 1.8187
C -2.9892 1.0104 0.3142
C 0.4916 0.1494 -0.1604
N 2.6599 0.1116 -1.6511
C -1.5035 -2.2338 3.0182
H 3.8028 0.5774 -3.3977
H -1.4763 -0.4788 -0.8704
H 1.3003 2.9509 1.3471
C -0.9629 0.4702 -0.7208
N -0.4582 -0.4996 2.5590
N 1.7348 1.0761 -3.4438
C 2.8437 0.6002 -2.9105
H 1.3072 -2.1753 -1.2147
H 3.3557 -0.3092 -1.0616
C 0.5201 -2.2997 -0.4780
H 0.6880 -3.2060 0.0925
S -0.8863 1.3243 -2.3566
F -3.2665 -0.2437 0.6635
H 1.9150 2.4763 -0.2508
H 0.1810 2.8075 -0.0243
C 0.7986 0.8754 -2.4703
H -0.4398 -2.4054 -0.9922
N -1.2720 -1.0346 3.5055
C 1.3244 0.2682 -1.3746
H -0.1204 0.4435 2.6076
O 0.8819 1.0461 0.8552
SMILES: CO[C@]1(N(C)c2ncn[nH]2)c2[nH]cnc2S[C@@H]1OC(F)(F)F